**Isomers (calculated, isolated molecules, 298.15 K)**

**C12H15NO (±1 kJ/mol)**

isomer: ΔH relative to the lowest isomer listed (kJ/mol)
- c1ccc(O[N@]2C[C@H]2C2CCC2)cc1: 0.0
- c1ccc(O[N@]2C[C@@H]2C2CCC2)cc1: 4.1

**C6H8N2O2S2 (±2 kJ/mol)**

- CSc1ncc(S(C)(=O)=O)cn1: 0.0
- CSc1ccnc(S(C)(=O)=O)n1: 4.4
- CSc1cnc(S(C)(=O)=O)nc1: 33.0
- CSc1ccc(S(C)(=O)=O)nn1: 94.6
- O=S(=O)(c1nccs1)C1CNC1: 128.4
- C=Cc1c(S)sc(NO)c1NO: 343.5

**C16H20O (±1.1 kJ/mol)**

- C=C(C)[C@H]1C=CCC[C@@H]1c1ccc(OC)cc1: 0.0
- C=C(C)[C@H]1C=CCC[C@H]1c1ccc(OC)cc1: 4.0

**C11H17N3O3 (±1.1 kJ/mol)**

- Nc1conc1C[C@H]1CCCC[C@@H]1O/C=N/O: 0.0
- Nc1conc1C[C@H]1CCCC[C@H]1O/C=N/O: 0.3
- Nc1conc1C[C@H]1CCCC[C@@H]1O/C=N\O: 4.7
- Nc1conc1C[C@H]1CCCC[C@H]1O/C=N\O: 5.1

**C15H26N2O2 (±3 kJ/mol)**

- O=C(N[C@H]1C[C@@H]2CCCC[C@H]2CN1)[C@@H]1CCCOC1: 0.0
- CO[C@]12CC[C@H](NC(C)=O)CC[C@]13CCCC[C@@H]3N2: 74.7
- CC[C@H]1CCCCC[C@H]2[C@H]1[C@H](C=O)CN[C@@H]2/C=N/O: 260.5

**C11H13N (±0.9 kJ/mol)**

- C/N=C/C=C/Cc1ccccc1: 0.0
- C/N=C/C=C\Cc1ccccc1: 7.8
- C/N=C\C=C\Cc1ccccc1: 13.6
- C/N=C\C=C/Cc1ccccc1: 23.7

**C11H9NO4 (±1.1 kJ/mol)**

- O=CC(C=O)/C=C/c1ccc([N+](=O)[O-])cc1: 0.0
- O=CC(C=O)/C=C\c1ccc([N+](=O)[O-])cc1: 4.5

**C9H6N8O3S (±1.3 kJ/mol)**

- O=[N+]([O-])c1nnnc(/C=N/O)c1/N=N/c1cncc(S)c1: 0.0
- O=[N+]([O-])c1nnnc(/C=N\O)c1/N=N/c1cncc(S)c1: 10.5